Geometry and vibrations of O[C@H]([C@@H]1CCCc2cnccc21)n1cccn1, C13H15N3O, computed (gas phase, Å, at the energy minimum)

32
O[C@H]([C@@H]1CCCc2cnccc21)n1cccn1
C -1.426 -0.202 -0.459
C 0.457 2.953 0.520
H -1.633 -1.208 1.439
C -0.806 -0.377 -1.846
C 1.097 -1.143 1.440
H 2.692 -3.426 -0.250
H -1.594 2.899 3.024
H -1.190 -3.104 -0.458
H -2.418 0.898 1.840
C -1.223 -1.431 0.454
N 0.736 -2.719 -0.109
C -1.127 2.580 2.101
C 2.027 -2.720 0.217
C 2.312 -1.745 1.186
C 0.762 1.544 -1.543
H 0.814 -0.344 2.103
H 0.302 2.153 -2.327
C 0.649 0.074 -1.917
H 3.257 -1.520 1.646
N 0.189 -1.757 0.652
H 1.278 3.570 0.172
H 1.806 1.853 -1.482
O -1.874 -2.550 -0.055
H -2.513 -0.152 -0.565
H 1.272 -0.524 -1.251
H 1.029 -0.081 -2.927
H -0.904 -1.418 -2.153
C -1.583 1.455 1.435
H -1.386 0.214 -2.559
C 0.074 1.844 -0.238
C -0.971 1.056 0.244
N -0.107 3.329 1.666

Vibrational wavenumbers, cm⁻¹: 43, 66, 96, 101, 119, 188, 215, 258, 265, 303, 318, 373, 417, 421, 430, 469, 506, 542, 583, 625, 635, 661, 689, 751, 765, 771, 800, 837, 847, 850, 856, 900, 901, 923, 935, 951, 981, 992, 998, 1042, 1067, 1078, 1090, 1109, 1121, 1144, 1178, 1183, 1206, 1218, 1226, 1243, 1252, 1275, 1285, 1300, 1318, 1329, 1348, 1373, 1383, 1392, 1396, 1413, 1434, 1447, 1451, 1482, 1485, 1499, 1508, 1526, 1551, 1611, 1639, 3017, 3032, 3046, 3058, 3068, 3077, 3095, 3110, 3150, 3167, 3184, 3255, 3262, 3282, 3694
Zero-point energy: 167.9 kcal/mol
Entropy at 298.15 K (vibrations below 60 cm^-1 counted as 60): 480.5 J/(mol K)
Rotational constants (GHz): 0.773, 0.397, 0.388